## Bonds broken and formed (computed, isolated molecules, 298.15 K, bond dissociation enthalpies in kcal/mol, machine-learned potential, ±0.5 kcal/mol)

COC(=O)CN=[N+]=[N-] + ClCl (chlorine) -> COC(=O)C(Cl)N=[N+]=[N-] + Cl (hydrogen chloride); broken C-H in COC(=O)CN=[N+]=[N-] 83.1, Cl-Cl in ClCl (chlorine) 57.8; formed C-Cl in COC(=O)C(Cl)N=[N+]=[N-] 65.1, H-Cl in Cl (hydrogen chloride) 103.0; ΔH 140.9 - 168.1 = -27.2 kcal/mol

ClC1CCO1 + OO (hydrogen peroxide) -> O (water) + OC1(Cl)CCO1; broken H-C in ClC1CCO1 95.4, O-O in OO (hydrogen peroxide) 50.1; formed H-O in O (water) 118.6, C-O in OC1(Cl)CCO1 101.4; ΔH 145.5 - 220.0 = -74.5 kcal/mol

O=[N+]([O-])CNCCO + CCl (chloromethane) -> C (methane) + O=[N+]([O-])C(Cl)NCCO; broken H-C in O=[N+]([O-])CNCCO 84.5, C-Cl in CCl (chloromethane) 83.6; formed H-C in C (methane) 104.7, C-Cl in O=[N+]([O-])C(Cl)NCCO 64.8; ΔH 168.1 - 169.5 = -1.4 kcal/mol